Bond strengths (computed, isolated molecules, 298.15 K, from a machine-learned potential, ±2 kJ/mol):

N#CN1CCC(F)CC1:

bond,radicals formed,bond dissociation enthalpy (kJ/mol)
C-N,[C]#N + FC1CC[N]CC1,463.8
C-F,N#CN1CC[CH]CC1 + [F],481.1
C-H,N#CN1[CH]CC(F)CC1 + [H],400.5
C-H,N#CN1C[CH]C(F)CC1 + [H],426.9
C-H,N#CN1CC[C](F)CC1 + [H],416.1

N#CN1CCC(O)CC1:

bond,radicals formed,bond dissociation enthalpy (kJ/mol)
C-N,[C]#N + OC1CC[N]CC1,464.4
C-O,N#CN1CC[CH]CC1 + [OH],400.0
C-H,N#CN1[CH]CC(O)CC1 + [H],400.4
C-H,N#CN1C[CH]C(O)CC1 + [H],424.0
C-H,N#CN1CC[C](O)CC1 + [H],395.7
O-H,N#CN1CCC([O])CC1 + [H],446.2